Calculated electron affinities of radicals (isolated molecules, 298.15 K, from a machine-learned potential, ±2 kJ/mol)

radical,anion,electron affinity (kJ/mol)
C1CC2[N]NCC2CN1,C1CC2[N-]NCC2CN1,22.4
C1CC2NNCC2C[N]1,C1CC2NNCC2C[N-]1,106.1
CN(C)[CH]C(=O)Nc1cccc(C(=O)O)c1,CN(C)[CH-]C(=O)Nc1cccc(C(=O)O)c1,171.1
[CH2]C(=O)Oc1cccc(O)c1C(C)=O,[CH2-]C(=O)Oc1cccc(O)c1C(C)=O,263.8
CC(=O)Oc1cccc([O])c1C(C)=O,CC(=O)Oc1cccc([O-])c1C(C)=O,288.9
CN(C)CC(=O)[N]c1cccc(C(=O)O)c1,CN(C)CC(=O)[N-]c1cccc(C(=O)O)c1,295.1
CN(C)CC(=O)Nc1cccc(C([O])=O)c1,CN(C)CC(=O)Nc1cccc(C(=O)[O-])c1,356.0